Calculated isomers (gas phase, 298.15 K, from a machine-learned potential, ±1.2 kJ/mol)

C15H22ClN3O2S

| isomer | enthalpy above the lowest of these (kJ/mol) |
| --- | --- |
| C[C@@]1(Cl)C[C@H](Nc2cccc(NC(=O)CS)c2)C[C@@H](CN)O1 | 12 |
| C[C@@]1(Cl)C[C@@H](Nc2cccc(NC(=O)CS)c2)C[C@@H](CN)O1 | 0 |
| C[C@@]1(Cl)C[C@H](Nc2cccc(NC(=O)CS)c2)C[C@H](CN)O1 | 23 |
| C[C@@]1(Cl)C[C@@H](Nc2cccc(NC(=O)CS)c2)C[C@H](CN)O1 | 16 |

C8H11NO3

| isomer | enthalpy above the lowest of these (kJ/mol) |
| --- | --- |
| C=C[C@@H]1O[C@H](C#CO)N[C@@H]1CO | 6 |
| C=C[C@@H]1O[C@@H](C#CO)N[C@@H]1CO | 5 |
| C=C[C@@H]1O[C@@H](C#CO)N[C@H]1CO | 6 |
| C=C[C@@H]1O[C@H](C#CO)N[C@H]1CO | 0 |

C12H18N4O4

| isomer | enthalpy above the lowest of these (kJ/mol) |
| --- | --- |
| CCC1(NO/C=N/c2nnoc2C(=O)OC)CCCC1 | 0 |
| CCC1(NO/C=N\c2nnoc2C(=O)OC)CCCC1 | 12 |

C7H11OP

| isomer | enthalpy above the lowest of these (kJ/mol) |
| --- | --- |
| CC#CC[P@@H]CC(C)=O | 84 |
| CCC[P@@H]c1ccco1 | 0 |

C7H11NO3

| isomer | enthalpy above the lowest of these (kJ/mol) |
| --- | --- |
| CC(=O)O[C@@H]1CC[C@H](N)C1=O | 2 |
| CC(=O)O[C@@H]1CC[C@@H](N)C1=O | 0 |

C3H5ClN2S

| isomer | enthalpy above the lowest of these (kJ/mol) |
| --- | --- |
| N#C[C@@](N)(Cl)CS | 0 |
| N#C[C@@](N)(S)CCl | 12 |

C18H26O

| isomer | enthalpy above the lowest of these (kJ/mol) |
| --- | --- |
| C=Cc1ccccc1C[C@@]1(OCC)CCCC[C@H]1C | 0 |
| C=Cc1ccccc1C[C@@]1(OCC)CCCC[C@@H]1C | 4 |

C10H16O3

| isomer | enthalpy above the lowest of these (kJ/mol) |
| --- | --- |
| COC(=O)[C@@H]1CCC[C@@H]2COC[C@@H]21 | 2 |
| COC(=O)[C@@H]1CCC[C@H]2COC[C@@H]21 | 28 |
| COC(=O)[C@@H]1CCC[C@@H]2COC[C@H]21 | 3 |
| COC(=O)[C@@H]1CCC[C@H]2COC[C@H]21 | 0 |